**Isomers, computed (gas phase, 298.15 K)**

C10H12OS (±0.2 kcal/mol):

| isomer | ΔH relative to the lowest isomer listed (kcal/mol) |
| --- | --- |
| C=C(C)/C=C\[C@@H](O)c1cccs1 | 3.7 |
| C=C(C)/C=C/[C@@H](O)c1cccs1 | 0.0 |

C10H17N5O (±0.3 kcal/mol):

| isomer | ΔH relative to the lowest isomer listed (kcal/mol) |
| --- | --- |
| CN(c1nnon1)[C@@H]1CCC[C@H]2NCC[C@H]12 | 6.0 |
| CN(c1nnon1)[C@@H]1CCC[C@@H]2NCC[C@@H]21 | 2.6 |
| CN(c1nnon1)[C@@H]1CCC[C@@H]2NCC[C@H]21 | 0.7 |
| CN(c1nnon1)[C@@H]1CCC[C@H]2NCC[C@@H]12 | 0.0 |

C8H8F2O (±0.5 kcal/mol):

| isomer | ΔH relative to the lowest isomer listed (kcal/mol) |
| --- | --- |
| C#C/C=C/O[C@@H](C=C)C(F)F | 75.0 |
| FC(F)[C@@H]1C[C@H]1c1ccco1 | 31.1 |
| FC(F)/C=C/Cc1ccco1 | 26.6 |
| C=C(C)c1ccc(C(F)F)o1 | 22.0 |
| FC(F)c1occ2c1CCC2 | 19.6 |
| COc1ccccc1C(F)F | 8.8 |
| COc1ccc(C(F)F)cc1 | 8.5 |
| FC(F)COc1ccccc1 | 8.4 |
| OC[C@@H](F)c1ccc(F)cc1 | 5.6 |
| OCc1ccccc1C(F)F | 2.8 |
| OCc1cccc(C(F)F)c1 | 2.8 |
| FC(F)OCc1ccccc1 | 0.0 |

C9H9NO2 (±0.2 kcal/mol):

| isomer | ΔH relative to the lowest isomer listed (kcal/mol) |
| --- | --- |
| N#CC/C=C/C=C\C=C/C(=O)O | 4.4 |
| N#CC/C=C/C=C/C=C\C(=O)O | 2.1 |
| N#CC/C=C/C=C\C=C\C(=O)O | 2.0 |
| N#CC/C=C/C=C/C=C/C(=O)O | 0.0 |

C9H17BO3 (±0.2 kcal/mol):

| isomer | ΔH relative to the lowest isomer listed (kcal/mol) |
| --- | --- |
| C=C[C@@H](OC/C=C/B(O)O)C(C)C | 1.0 |
| C=C[C@@H](OC/C=C\B(O)O)C(C)C | 0.0 |

C13H14N2O2 (±0.7 kcal/mol):

| isomer | ΔH relative to the lowest isomer listed (kcal/mol) |
| --- | --- |
| CC(C)(C)c1ccc2ccc([N+](=O)[O-])nc2c1 | 59.2 |
| Cc1nnoc1/C=C(\CCO)c1ccccc1 | 55.4 |
| CO[C@@H](Oc1ccccc1)c1ccnnc1C | 47.1 |
| CO/C(Cc1ccco1)=N/Cc1ccncc1 | 39.8 |
| CC(=O)O/C=C/N(C)Cc1ccc(C#N)cc1 | 28.4 |
| N=C(Cc1ccc(N)cc1)OCc1ccco1 | 25.4 |
| C=C[C@@H](CC#N)OC(=O)Cc1ccc(N)cc1 | 17.0 |
| CC(=O)CCC(=N)OCc1ccc(C#N)cc1 | 16.2 |
| COc1nc(CO)cc(Cc2ccccc2)n1 | 9.5 |
| O=C1NC(=O)[C@@H](C2CCC2)[C@@H]1c1ccncc1 | 4.9 |
| CC(=O)Oc1ccc2ccc(N(C)C)cc2n1 | 2.6 |
| CC(=O)Oc1ccc2ccc(N(C)C)nc2c1 | 0.0 |